# Conformers (calculated, gas phase, atoms numbered as in the SMILES, hydrogens last, ±0.1 kcal/mol)

## C[C@@H](c1cc[nH]c1)c1c([C@@H](C)CO)cc(Br)c(S(N)(=O)=O)c1C#N

| conformer | shape | energy above the lowest (kcal/mol) |
| --- | --- | --- |
| 1 | C1-C2-C3-C4 -178°; C1-C2-C8-C9 -71°; C8-C9-C10-C11 131°; C9-C10-C12-O13 -63°; C10-C12-O13-H39 83° | 0.00 |
| 2 | C1-C2-C3-C4 169°; C1-C2-C8-C9 106°; C8-C9-C10-C11 81°; C9-C10-C12-O13 58°; C10-C12-O13-H39 178° | 1.74 |
| 3 | C1-C2-C3-C4 178°; C1-C2-C8-C9 115°; C8-C9-C10-C11 157°; C9-C10-C12-O13 172°; C10-C12-O13-H39 180° | 1.81 |
| 4 | C1-C2-C3-C4 70°; C1-C2-C8-C9 -45°; C8-C9-C10-C11 105°; C9-C10-C12-O13 60°; C10-C12-O13-H39 -61° | 3.23 |
| 5 | C1-C2-C3-C4 80°; C1-C2-C8-C9 145°; C8-C9-C10-C11 132°; C9-C10-C12-O13 60°; C10-C12-O13-H39 -72° | 3.60 |

## C[C@@H](CO)c1cccc(C(C)(C)C)c1

| conformer | shape | energy above the lowest (kcal/mol) |
| --- | --- | --- |
| 1 | C1-C2-C3-O4 -176°; C2-C3-O4-H21 -55°; C1-C2-C5-C6 -56°; C8-C9-C10-C11 121° | 0.00 |
| 2 | C1-C2-C3-O4 -176°; C2-C3-O4-H21 -54°; C1-C2-C5-C6 124°; C8-C9-C10-C11 179° | 0.05 |
| 3 | C1-C2-C3-O4 -60°; C2-C3-O4-H21 -179°; C1-C2-C5-C6 -56°; C8-C9-C10-C11 120° | 1.42 |
| 4 | C1-C2-C3-O4 -59°; C2-C3-O4-H21 -69°; C1-C2-C5-C6 122°; C8-C9-C10-C11 179° | 1.47 |
| 5 | C1-C2-C3-O4 -63°; C2-C3-O4-H21 69°; C1-C2-C5-C6 124°; C8-C9-C10-C11 59° | 1.54 |

## C[C@@H](CO)c1cccc2cn[nH]c12

| conformer | shape | energy above the lowest (kcal/mol) |
| --- | --- | --- |
| 1 | C1-C2-C3-O4 50°; C2-C3-O4-H20 178°; C1-C2-C5-C6 110°; hydrogen bond N12-H···O4 2.00 Å | 0.00 |
| 2 | C1-C2-C3-O4 -173°; C2-C3-O4-H20 -77°; C1-C2-C5-C6 -23° | 0.15 |
| 3 | C1-C2-C3-O4 -163°; C2-C3-O4-H20 -167°; C1-C2-C5-C6 -17°; hydrogen bond N12-H···O4 2.14 Å | 0.58 |
| 4 | C1-C2-C3-O4 63°; C2-C3-O4-H20 60°; C1-C2-C5-C6 -26° | 1.30 |
| 5 | C1-C2-C3-O4 -174°; C2-C3-O4-H20 -54°; C1-C2-C5-C6 122° | 1.59 |

## C[C@@H](CO)c1ccsc1O

| conformer | shape | energy above the lowest (kcal/mol) |
| --- | --- | --- |
| 1 | C1-C2-C3-O4 58°; C2-C3-O4-H17 170°; C1-C2-C5-C6 114°; S8-C9-O10-H20 155°; hydrogen bond O10-H···O4 1.77 Å | 0.00 |
| 2 | C1-C2-C3-O4 -166°; C2-C3-O4-H17 89°; C1-C2-C5-C6 -10°; S8-C9-O10-H20 -146°; hydrogen bond O10-H···O4 1.79 Å | 1.02 |
| 3 | C1-C2-C3-O4 65°; C2-C3-O4-H17 64°; C1-C2-C5-C6 -38°; S8-C9-O10-H20 177° | 4.22 |
| 4 | C1-C2-C3-O4 -177°; C2-C3-O4-H17 -58°; C1-C2-C5-C6 120°; S8-C9-O10-H20 -3° | 4.28 |
| 5 | C1-C2-C3-O4 -60°; C2-C3-O4-H17 179°; C1-C2-C5-C6 -52°; S8-C9-O10-H20 178° | 4.74 |

## C[C@@H](CO)c1cnno1

| conformer | shape | energy above the lowest (kcal/mol) |
| --- | --- | --- |
| 1 | C1-C2-C3-O4 -175°; C2-C3-O4-H16 -72°; C1-C2-C5-C6 121° | 0.00 |
| 2 | C1-C2-C3-O4 -64°; C2-C3-O4-H16 176°; C1-C2-C5-C6 114° | 0.55 |
| 3 | C1-C2-C3-O4 -178°; C2-C3-O4-H16 67°; C1-C2-C5-C6 -129° | 0.61 |
| 4 | C1-C2-C3-O4 -64°; C2-C3-O4-H16 78°; C1-C2-C5-C6 -7° | 0.91 |
| 5 | C1-C2-C3-O4 -61°; C2-C3-O4-H16 -76°; C1-C2-C5-C6 116° | 1.04 |

## C[C@@H](CO)c1nc([P@@](CCN)[C@H](O[C@H]2CCCS2)S(C)(=O)=O)n[nH]1

| conformer | shape | energy above the lowest (kcal/mol) |
| --- | --- | --- |
| 1 | C1-C2-C3-O4 -176°; C2-C3-O4-H31 77°; C1-C2-C5-N6 21°; N6-C7-P8-C9 -174°; C7-P8-C9-C10 -96°; hydrogen bond N24-H···O4 2.13 Å | 0.00 |
| 2 | C1-C2-C3-O4 62°; C2-C3-O4-H31 -174°; C1-C2-C5-N6 92°; N6-C7-P8-C9 -176°; C7-P8-C9-C10 -80°; hydrogen bond N24-H···O4 2.16 Å | 4.92 |
| 3 | C1-C2-C3-O4 -65°; C2-C3-O4-H31 -179°; C1-C2-C5-N6 -60°; N6-C7-P8-C9 159°; C7-P8-C9-C10 -176° | 5.17 |
| 4 | C1-C2-C3-O4 63°; C2-C3-O4-H31 -74°; C1-C2-C5-N6 85°; N6-C7-P8-C9 26°; C7-P8-C9-C10 -162°; hydrogen bond N24-H···O4 2.15 Å | 5.49 |
| 5 | C1-C2-C3-O4 -60°; C2-C3-O4-H31 -82°; C1-C2-C5-N6 168°; N6-C7-P8-C9 -51°; C7-P8-C9-C10 -74° | 6.02 |